One bond to hydrogen stretched or pressed: computed positions (Å) and forces (eV/Å, ±0.009); atoms in the order of the SMILES, hydrogens last

molecule,bond,relaxed length (Å),length (Å),"force on H, away from its neighbour (eV/Å)",energy above the relaxed shape (eV)
CN(/C=C/C(F)(F)F)C[Si](C)(C)C,C9–H19,1.09,1.42,-4.19,0.95

# CN(/C=C/C(F)(F)F)C[Si](C)(C)C

{"atoms": ["C", "N", "C", "C", "C", "F", "F", "F", "C", "Si", "C", "C", "C", "H", "H", "H", "H", "H", "H", "H", "H", "H", "H", "H", "H", "H", "H", "H", "H"],
 "positions": [[0.24, -1.98, -1.83], [-0.19, -0.76, -1.18], [-0.45, 0.34, -1.93], [-1.08, 1.46, -1.54], [-1.24, 2.61, -2.46], [-0.77, 2.37, -3.69], [-0.6, 3.71, -2.01], [-2.53, 2.97, -2.6], [-0.77, -0.9, 0.15], [0.41, -0.35, 1.53], [0.9, 1.43, 1.33], [-0.47, -0.62, 3.16], [1.93, -1.43, 1.43], [-0.61, -2.64, -2.04], [0.94, -2.51, -1.2], [0.74, -1.74, -2.77], [-0.07, 0.28, -2.95], [-1.46, 1.62, -0.55], [-2.01, -0.2, 0.2], [-1.02, -1.95, 0.3], [0.05, 2.1, 1.49], [1.67, 1.7, 2.05], [1.29, 1.63, 0.33], [-1.38, -0.01, 3.22], [-0.75, -1.66, 3.29], [0.17, -0.34, 4.0], [2.64, -1.17, 2.22], [2.44, -1.31, 0.48], [1.68, -2.49, 1.55]],
 "forces": [[-0.06, -0.09, 0.01], [-0.33, 0.06, 0.37], [0.03, 0.17, -0.04], [0.0, -0.02, 0.06], [-0.02, 0.06, -0.04], [0.01, -0.01, -0.04], [0.0, -0.04, 0.01], [0.01, -0.02, 0.01], [-2.81, 1.79, -0.04], [-0.23, 0.21, 0.03], [0.01, -0.02, 0.01], [0.01, -0.02, -0.02], [-0.02, -0.03, -0.08], [-0.01, 0.0, -0.01], [-0.01, 0.01, -0.02], [-0.01, 0.01, 0.01], [0.01, -0.01, -0.01], [0.05, 0.01, -0.04], [3.59, -2.16, -0.16], [-0.22, 0.08, -0.03], [0.0, -0.01, 0.0], [0.0, 0.01, -0.01], [0.01, 0.0, 0.0], [-0.01, 0.01, -0.02], [0.0, -0.01, 0.0], [0.02, 0.0, 0.01], [-0.01, 0.01, 0.01], [-0.01, -0.01, 0.02], [0.01, 0.0, 0.0]]}